# Calculated conformers (isolated molecules, atoms numbered as in the SMILES, hydrogens last, machine-learned potential, ±0.004 eV)

## O=CCC(=O)/C=C/C1CC1

| conformer | shape | relative energy (eV) |
| --- | --- | --- |
| 1 | O1-C2-C3-C4 -114°; C2-C3-C4-O5 -98°; C3-C4-C6-C7 -4°; C6-C7-C8-C9 -2° | 0.000 |
| 2 | O1-C2-C3-C4 116°; C2-C3-C4-O5 98°; C3-C4-C6-C7 4°; C6-C7-C8-C9 -9° | 0.000 |
| 3 | O1-C2-C3-C4 -129°; C2-C3-C4-O5 -1°; C3-C4-C6-C7 -1°; C6-C7-C8-C9 -35° | 0.026 |
| 4 | O1-C2-C3-C4 -137°; C2-C3-C4-O5 -17°; C3-C4-C6-C7 180°; C6-C7-C8-C9 -34° | 0.045 |
| 5 | O1-C2-C3-C4 -5°; C2-C3-C4-O5 -102°; C3-C4-C6-C7 -3°; C6-C7-C8-C9 -34° | 0.063 |

## O=CCC(=O)/C=C\C1CC1

| conformer | shape | relative energy (eV) |
| --- | --- | --- |
| 1 | O1-C2-C3-C4 -135°; C2-C3-C4-O5 -60°; C3-C4-C6-C7 179°; C6-C7-C8-C9 147° | 0.000 |
| 2 | O1-C2-C3-C4 123°; C2-C3-C4-O5 79°; C3-C4-C6-C7 -179°; C6-C7-C8-C9 -145° | 0.001 |
| 3 | O1-C2-C3-C4 -130°; C2-C3-C4-O5 2°; C3-C4-C6-C7 -178°; C6-C7-C8-C9 -147° | 0.005 |
| 4 | O1-C2-C3-C4 136°; C2-C3-C4-O5 16°; C3-C4-C6-C7 -179°; C6-C7-C8-C9 -146° | 0.010 |
| 5 | O1-C2-C3-C4 126°; C2-C3-C4-O5 75°; C3-C4-C6-C7 25°; C6-C7-C8-C9 -142° | 0.045 |

## O=CCC(=O)/C=C/CF

| conformer | shape | relative energy (eV) |
| --- | --- | --- |
| 1 | O1-C2-C3-C4 -111°; C2-C3-C4-O5 -98°; C3-C4-C6-C7 -6°; C6-C7-C8-F9 -1° | 0.000 |
| 2 | O1-C2-C3-C4 -129°; C2-C3-C4-O5 0°; C3-C4-C6-C7 -180°; C6-C7-C8-F9 0° | 0.026 |
| 3 | O1-C2-C3-C4 130°; C2-C3-C4-O5 67°; C3-C4-C6-C7 177°; C6-C7-C8-F9 -1° | 0.030 |
| 4 | O1-C2-C3-C4 140°; C2-C3-C4-O5 39°; C3-C4-C6-C7 -179°; C6-C7-C8-F9 0° | 0.032 |
| 5 | O1-C2-C3-C4 -110°; C2-C3-C4-O5 -96°; C3-C4-C6-C7 -5°; C6-C7-C8-F9 -130° | 0.039 |

## O=CCC(=O)/C=C\CF

| conformer | shape | relative energy (eV) |
| --- | --- | --- |
| 1 | O1-C2-C3-C4 129°; C2-C3-C4-O5 68°; C3-C4-C6-C7 -177°; C6-C7-C8-F9 176° | 0.000 |
| 2 | O1-C2-C3-C4 -138°; C2-C3-C4-O5 -56°; C3-C4-C6-C7 175°; C6-C7-C8-F9 -174° | 0.000 |
| 3 | O1-C2-C3-C4 109°; C2-C3-C4-O5 92°; C3-C4-C6-C7 178°; C6-C7-C8-F9 179° | 0.003 |
| 4 | O1-C2-C3-C4 -130°; C2-C3-C4-O5 -2°; C3-C4-C6-C7 -179°; C6-C7-C8-F9 179° | 0.003 |
| 5 | O1-C2-C3-C4 -136°; C2-C3-C4-O5 -17°; C3-C4-C6-C7 180°; C6-C7-C8-F9 179° | 0.008 |